**Bonds broken and formed, computed (gas phase, 298.15 K, bond dissociation enthalpies in kcal/mol, machine-learned potential, ±0.5 kcal/mol)**

CC(=O)OC1CC1Br + ClCl -> CC(=O)OC1(Cl)CC1Br + Cl: ΔH -26.9 kcal/mol
  broken: C-H in CC(=O)OC1CC1Br 105.6, Cl-Cl in ClCl 57.8
  formed: C-Cl in CC(=O)OC1(Cl)CC1Br 87.3, H-Cl in Cl 103.0